Calculated conformers (isolated molecules, atoms numbered as in the SMILES, hydrogens last, machine-learned potential, ±0.004 eV)

CC(=O)/C=C/N(C)CO:

conformer,shape,ΔE (eV)
1,C1-C2-C4-C5 -179°; C4-C5-N6-C7 -6°; C5-N6-C8-O9 91°; N6-C8-O9-H20 -67°,0.000
2,C1-C2-C4-C5 0°; C4-C5-N6-C7 -5°; C5-N6-C8-O9 91°; N6-C8-O9-H20 -64°,0.047
3,C1-C2-C4-C5 178°; C4-C5-N6-C7 7°; C5-N6-C8-O9 -89°; N6-C8-O9-H20 -171°,0.084
4,C1-C2-C4-C5 0°; C4-C5-N6-C7 -9°; C5-N6-C8-O9 83°; N6-C8-O9-H20 170°,0.111
5,C1-C2-C4-C5 -179°; C4-C5-N6-C7 -163°; C5-N6-C8-O9 72°; N6-C8-O9-H20 51°,0.141

CC(=O)/C=C\N(C)COC(C)=O:

conformer,shape,ΔE (eV)
1,C1-C2-C4-C5 -166°; C4-C5-N6-C7 13°; C5-N6-C8-O9 98°; N6-C8-O9-C10 -84°; C8-O9-C10-C11 174°,0.000
2,C1-C2-C4-C5 -166°; C4-C5-N6-C7 23°; C5-N6-C8-O9 -85°; N6-C8-O9-C10 -177°; C8-O9-C10-C11 180°,0.048
3,C1-C2-C4-C5 164°; C4-C5-N6-C7 -11°; C5-N6-C8-O9 -93°; N6-C8-O9-C10 -178°; C8-O9-C10-C11 179°,0.059
4,C1-C2-C4-C5 -171°; C4-C5-N6-C7 160°; C5-N6-C8-O9 83°; N6-C8-O9-C10 -174°; C8-O9-C10-C11 169°,0.075

CC(=O)/C=C/N(C)COC(F)(F)F:

conformer,shape,ΔE (eV)
1,C1-C2-C4-C5 176°; C4-C5-N6-C7 5°; C5-N6-C8-O9 -100°; N6-C8-O9-C10 68°; C8-O9-C10-F11 167°,0.000
2,C1-C2-C4-C5 176°; C4-C5-N6-C7 7°; C5-N6-C8-O9 -83°; N6-C8-O9-C10 -172°; C8-O9-C10-F11 -178°,0.009
3,C1-C2-C4-C5 0°; C4-C5-N6-C7 6°; C5-N6-C8-O9 -93°; N6-C8-O9-C10 96°; C8-O9-C10-F11 -59°,0.032

CC(=O)/C=C\N(C)COC(F)(F)F:

conformer,shape,ΔE (eV)
1,C1-C2-C4-C5 165°; C4-C5-N6-C7 -21°; C5-N6-C8-O9 102°; N6-C8-O9-C10 -67°; C8-O9-C10-F11 -47°,0.000
2,C1-C2-C4-C5 164°; C4-C5-N6-C7 -23°; C5-N6-C8-O9 86°; N6-C8-O9-C10 168°; C8-O9-C10-F11 -62°,0.014
3,C1-C2-C4-C5 -166°; C4-C5-N6-C7 25°; C5-N6-C8-O9 -84°; N6-C8-O9-C10 -176°; C8-O9-C10-F11 60°,0.015
4,C1-C2-C4-C5 170°; C4-C5-N6-C7 -178°; C5-N6-C8-O9 -76°; N6-C8-O9-C10 147°; C8-O9-C10-F11 -64°,0.019

CC(=O)/C=C/N(C)CS(C)(=O)=O:

conformer,shape,ΔE (eV)
1,C1-C2-C4-C5 180°; C4-C5-N6-C7 2°; C5-N6-C8-S9 -90°; N6-C8-S9-C10 65°,0.000
2,C1-C2-C4-C5 178°; C4-C5-N6-C7 177°; C5-N6-C8-S9 -101°; N6-C8-S9-C10 62°,0.053
3,C1-C2-C4-C5 0°; C4-C5-N6-C7 -1°; C5-N6-C8-S9 91°; N6-C8-S9-C10 -61°,0.069
4,C1-C2-C4-C5 0°; C4-C5-N6-C7 176°; C5-N6-C8-S9 96°; N6-C8-S9-C10 -69°,0.091

CC(=O)/C=C/N(C)Cc1ccc(C(F)(F)F)cc1:

conformer,shape,ΔE (eV)
1,C1-C2-C4-C5 -179°; C4-C5-N6-C7 -6°; C5-N6-C8-C9 95°; N6-C8-C9-C10 130°; C11-C12-C13-F14 136°,0.000
2,C1-C2-C4-C5 -178°; C4-C5-N6-C7 -4°; C5-N6-C8-C9 96°; N6-C8-C9-C10 141°; C11-C12-C13-F14 -163°,0.001
3,C1-C2-C4-C5 180°; C4-C5-N6-C7 6°; C5-N6-C8-C9 -92°; N6-C8-C9-C10 56°; C11-C12-C13-F14 29°,0.002
4,C1-C2-C4-C5 0°; C4-C5-N6-C7 -4°; C5-N6-C8-C9 93°; N6-C8-C9-C10 -32°; C11-C12-C13-F14 42°,0.044
5,C1-C2-C4-C5 0°; C4-C5-N6-C7 4°; C5-N6-C8-C9 -94°; N6-C8-C9-C10 41°; C11-C12-C13-F14 -38°,0.045